## Proton affinities (computed, isolated molecules, 298.15 K, from a machine-learned potential, ±2 kJ/mol)

### C=COC(C#CC)C=CC=O

ion formed: atom | proton affinity (kJ/mol)
C=COC(C#CC)C=CC=[OH+]: O | 838
C=C[OH+]C(C#CC)C=CC=O: O | 781

### C=COC(C#CC)C=Cc1ccncc1

C=COC(C#CC)C=Cc1cc[nH+]cc1: N | 963

### C=COC(C#N)C=CCO

C=COC(C#[NH+])C=CCO: N | 819
C=COC(C#N)C=CC[OH2+]: O | 816
C=C[OH+]C(C#N)C=CCO: O | 807

### C=COC(C)C=CCOC

C=COC(C)C=CC[OH+]C: O | 827